Calculated isomers of C5H9ClO2S (gas phase, 298.15 K, ±0.018 eV)

isomer: enthalpy above the lowest of these (eV)
- COCSC(=O)CCCl: 0.000
- COCC(=O)SCCCl: 0.058
- C/C(=C/S(C)(=O)=O)CCl: 0.396
- C[S@@](=O)C/C(O)=C/CCl: 0.544